# Isomers of C8H15NO (calculated, gas phase, 298.15 K, ±1.9 kJ/mol)

{"isomer": "CC[C@@]12CCN[C@@H]1OCC2", "enthalpy_above_the_lowest_of_these_kj_per_mol": 0.0}
{"isomer": "C=C(CC)CO/C=C/CN", "enthalpy_above_the_lowest_of_these_kj_per_mol": 135.6}